**Proton affinities of N=C(CCC(=O)O)OCc1ccncc1, computed (isolated molecules, 298.15 K, ±3 kJ/mol)**

ion formed	atom	proton affinity (kJ/mol)
N=C(CCC(=O)O)OCc1cc[nH+]cc1	N	961.3
[NH2+]=C(CCC(=O)O)OCc1ccncc1	N	960.4